## Computed torsional profiles (gas phase, the rest relaxed at each angle, atoms numbered as in the SMILES, hydrogens last, machine-learned potential, ±0.4 kJ/mol)

### C#CCN(C)C(C)=O

C3-N4-C6-C7 angle (degrees): energy (kJ/mol)
-150: 6.5
-120: 30.2
-90: 46.6
-60: 18.3
-30: 1.9
0: 1.0
30: 1.9
60: 18.3
90: 46.6
120: 30.2
150: 6.5
180: 0.0

### CCC(C)(C)c1ccncc1

C1-C2-C3-C4 angle (degrees): energy (kJ/mol)
-150: 10.0
-120: 22.6
-90: 8.3
-60: 0.1
-30: 11.6
0: 24.2
30: 11.6
60: 0.1
90: 8.3
120: 22.6
150: 10.0
180: 0.0

### CC#CC=C=CCCF

C5-C6-C7-C8 angle (degrees): energy (kJ/mol)
-150: 3.1
-120: 0.0
-90: 2.7
-60: 6.7
-30: 5.7
0: 4.3
30: 5.7
60: 6.7
90: 2.7
120: 0.0
150: 3.1
180: 7.7

### C#CCc1cccnc1

C2-C3-C4-C5 angle (degrees): energy (kJ/mol)
-150: 2.5
-120: 3.2
-90: 2.9
-60: 1.4
-30: 0.2
0: 0.0
30: 0.2
60: 1.4
90: 2.9
120: 3.2
150: 2.5
180: 2.1